Acidities, calculated (isolated molecules, 298.15 K, from a machine-learned potential, ±0.5 kcal/mol)

O=C(O)CC1C=C1:

ion formed	atom	deprotonation enthalpy (kcal/mol)
O=C([O-])CC1C=C1	O	347.1
O=C(O)[CH-]C1C=C1	C	366.3

CC(=O)c1cn[nH]c1:

ion formed	atom	deprotonation enthalpy (kcal/mol)
CC(=O)c1cn[n-]c1	N	340.9
[CH2-]C(=O)c1cn[nH]c1	C	364.6

CCOc1cc(N(C(=O)c2ccnnn2)C(CCCN)=NO)c[nH]1:

ion formed	atom	deprotonation enthalpy (kcal/mol)
CCOc1cc(N(C(=O)c2ccnnn2)C(CCCN)=N[O-])c[nH]1	O	340.0
CCOc1cc(N(C(=O)c2ccnnn2)C(CCCN)=NO)c[n-]1	N	340.3
CCOc1cc(N(C(=O)c2ccnnn2)C(CCC[NH-])=NO)c[nH]1	N	382.4